Molecules in contact, calculated (gas phase, best geometry found, against the relaxed molecules far apart, from a machine-learned potential, ±0.1 kcal/mol):

| pair | energy gained on contact (kcal/mol) | closest contact |
| --- | --- | --- |
| NC1C=C1 with CCl (chloromethane) | 3.9 | N···H 2.46 Å |
| Oc1ccccc1 (phenol) with Clc1ccccc1 (chlorobenzene) | 4.9 | H···C 2.42 Å |
| C=C/C=C/C with CC(=O)O (acetic acid) | 5.2 | C···H 2.36 Å |
| O=C1CCO1 with CN (methylamine) | 6.0 | O···H 2.63 Å |
| CCC(C)=N with C#N (hydrogen cyanide) | 7.7 | N···H 2.06 Å |
| O=S(=O)(O)C[SiH3] with Clc1ccccc1 (chlorobenzene) | 8.3 | H···Cl 2.34 Å |
| C#CCC(N)=O with CCO (ethanol) | 10.5 | O···H 1.88 Å |
| [C-]#N (cyanide) with CCO (ethanol) | 17.8 | N···H 1.78 Å |